# Reaction enthalpies from bond strengths (calculated, isolated molecules, 298.15 K, bond dissociation enthalpies in kcal/mol, ±0.4 kcal/mol)

CC1COOC1 + O -> OC1COOC1 + C: ΔH 8.3 kcal/mol
  broken: C-C in CC1COOC1 89.7, O-H in O 118.6
  formed: C-O in OC1COOC1 95.3, C-H in C 104.7